**Computed tautomeric equilibria (gas phase, 298.15 K, ±0.4 kcal/mol)**

tautomer A: tautomer B | ΔH (A to B) (kcal/mol) | ΔG (A to B) (kcal/mol)
- CC=CCC(O)=CC#N: CCC=CC(=O)CC#N | -4.0 | -4.1
- CC=CC=C(O)CC#N: CCC=CC(=O)CC#N | -6.1 | -6.0
- CCC=CC(O)=CC#N: CCC=CC(=O)CC#N | -1.7 | -2.4
- CC=CCC(=O)CC#N: CCC=CC(=O)CC#N | -0.8 | -0.7
- Oc1cc(CF)ccn1: O=c1cc(CF)cc[nH]1 | 0.6 | 0.6